# Computed enthalpies of isomers of C3H6OSi (gas phase, 298.15 K, ±0.2 kcal/mol)

isomer          enthalpy above the lowest of these (kcal/mol)
C#C[SiH2]OC     0.0
O=C/C=C/[SiH3]  7.8
O=C=CC[SiH3]    10.2